**Bond strengths (computed, gas phase, 298.15 K, some bonds left out, ±0.6 kcal/mol)**

O=CCNc1cccc(O)c1:

bond	radicals formed	bond dissociation enthalpy (kcal/mol)
C-N	[CH2]C=O + [NH]c1cccc(O)c1	66.9
C-H	O=C[CH]Nc1cccc(O)c1 + [H]	74.3
C-C	[CH]=O + [CH2]Nc1cccc(O)c1	75.3
O-H	[O]c1cccc(NCC=O)c1 + [H]	86.5
N-H	O=CC[N]c1cccc(O)c1 + [H]	90.0
C-H	O=[C]CNc1cccc(O)c1 + [H]	91.4
C-N	[NH]CC=O + Oc1c[c]ccc1	101.8
C-O	O=CCNc1c[c]ccc1 + [OH]	111.8
C-H	O=CCNc1c[c]cc(O)c1 + [H]	112.6
C-H	O=CCNc1[c]ccc(O)c1 + [H]	114.0
C-H	O=CCNc1[c]c(O)ccc1 + [H]	114.2
C-H	O=CCNc1cc[c]c(O)c1 + [H]	114.5

NCc1ccc(-c2ccc([N+](=O)[O-])cc2)cc1:

bond	radicals formed	bond dissociation enthalpy (kcal/mol)
C-N	[NH2] + [CH2]c1ccc(-c2ccc([N+](=O)[O-])cc2)cc1	72.5
C-N	NCc1ccc(-c2cc[c]cc2)cc1 + O=[N+][O-]	74.3
C-H	N[CH]c1ccc(-c2ccc([N+](=O)[O-])cc2)cc1 + [H]	78.9
C-C	[CH2]N + O=[N+]([O-])c1ccc(-c2cc[c]cc2)cc1	95.9
N-H	[NH]Cc1ccc(-c2ccc([N+](=O)[O-])cc2)cc1 + [H]	100.0
C-H	NCc1c[c]c(-c2ccc([N+](=O)[O-])cc2)cc1 + [H]	112.3
C-H	NCc1[c]cc(-c2ccc([N+](=O)[O-])cc2)cc1 + [H]	112.7
C-H	NCc1ccc(-c2[c]cc([N+](=O)[O-])cc2)cc1 + [H]	113.2
C-H	NCc1ccc(-c2c[c]c([N+](=O)[O-])cc2)cc1 + [H]	115.4
C-C	NCc1cc[c]cc1 + O=[N+]([O-])c1cc[c]cc1	119.4

CC(C)c1cccc(C(=O)CS(C)(=O)=O)c1:

bond	radicals formed	bond dissociation enthalpy (kcal/mol)
C-S	[CH2]C(=O)c1cccc(C(C)C)c1 + C[S](=O)=O	65.5
C-S	CC(C)c1cccc(C(=O)C[S](=O)=O)c1 + [CH3]	74.2
C-C	[CH3] + C[CH]c1cccc(C(=O)CS(C)(=O)=O)c1	76.9
C-C	CC(C)c1cccc([C]=O)c1 + [CH2]S(C)(=O)=O	86.1
C-H	C[C](C)c1cccc(C(=O)CS(C)(=O)=O)c1 + [H]	86.8
C-H	CC(C)c1cccc(C(=O)[CH]S(C)(=O)=O)c1 + [H]	99.2
C-C	CC(C)c1c[c]ccc1 + CS(=O)(=O)C[C]=O	101.5
C-H	[CH2]C(C)c1cccc(C(=O)CS(C)(=O)=O)c1 + [H]	101.6
C-C	C[CH]C + CS(=O)(=O)CC(=O)c1c[c]ccc1	101.9
C-H	[CH2]S(=O)(=O)CC(=O)c1cccc(C(C)C)c1 + [H]	104.6
C-H	CC(C)c1[c]c(C(=O)CS(C)(=O)=O)ccc1 + [H]	111.4
C-H	CC(C)c1[c]ccc(C(=O)CS(C)(=O)=O)c1 + [H]	112.6
C-H	CC(C)c1c[c]cc(C(=O)CS(C)(=O)=O)c1 + [H]	112.7
C-H	CC(C)c1cc[c]c(C(=O)CS(C)(=O)=O)c1 + [H]	112.8

OCC(Cl)c1ccccc1:

bond	radicals formed	bond dissociation enthalpy (kcal/mol)
C-Cl	OC[CH]c1ccccc1 + [Cl]	75.3
C-C	[CH2]O + Cl[CH]c1ccccc1	75.4
C-H	OC[C](Cl)c1ccccc1 + [H]	88.9
C-H	O[CH]C(Cl)c1ccccc1 + [H]	94.4
C-O	[OH] + [CH2]C(Cl)c1ccccc1	95.7
C-C	OC[CH]Cl + [c]1ccccc1	102.1
O-H	[O]CC(Cl)c1ccccc1 + [H]	107.3
C-H	OCC(Cl)c1c[c]ccc1 + [H]	112.9
C-H	OCC(Cl)c1[c]cccc1 + [H]	113.0
C-H	OCC(Cl)c1cc[c]cc1 + [H]	113.0

C#CC1CCCC(S(C)(=O)=O)N1:

bond	radicals formed	bond dissociation enthalpy (kcal/mol)
C-S	C#CC1CCC[CH]N1 + C[S](=O)=O	67.1
C-S	C#CC1CCCC([S](=O)=O)N1 + [CH3]	72.3
C-H	C#C[C]1CCCC(S(C)(=O)=O)N1 + [H]	82.5
C-H	C#CC1CCC[C](S(C)(=O)=O)N1 + [H]	88.8
N-H	C#CC1CCCC(S(C)(=O)=O)[N]1 + [H]	98.5
C-H	C#CC1C[CH]CC(S(C)(=O)=O)N1 + [H]	100.0
C-H	C#CC1[CH]CCC(S(C)(=O)=O)N1 + [H]	101.5
C-H	C#CC1CCCC(S([CH2])(=O)=O)N1 + [H]	104.2
C-C	[C]#C + CS(=O)(=O)C1CCC[CH]N1	117.5
C-H	[C]#CC1CCCC(S(C)(=O)=O)N1 + [H]	132.8

CC(=O)NC1CCCC(C2CC2)C1:

bond	radicals formed	bond dissociation enthalpy (kcal/mol)
C-C	[CH3] + O=[C]NC1CCCC(C2CC2)C1	87.9
C-H	CC(=O)N[C]1CCCC(C2CC2)C1 + [H]	95.2
C-H	CC(=O)NC1CCC[C](C2CC2)C1 + [H]	96.0
C-N	CC([NH])=O + [CH]1CCCC(C2CC2)C1	96.6
C-N	C[C]=O + [NH]C1CCCC(C2CC2)C1	96.9
C-H	[CH2]C(=O)NC1CCCC(C2CC2)C1 + [H]	98.4
C-C	CC(=O)NC1C[CH]CCC1 + [CH]1CC1	98.5
C-H	CC(=O)NC1C[CH]CC(C2CC2)C1 + [H]	98.9
C-H	CC(=O)NC1CC[CH]C(C2CC2)C1 + [H]	99.5
C-H	CC(=O)NC1[CH]CCC(C2CC2)C1 + [H]	99.6
C-H	CC(=O)NC1[CH]C(C2CC2)CCC1 + [H]	99.8
C-H	CC(=O)NC1CCCC([C]2CC2)C1 + [H]	106.5
N-H	CC(=O)[N]C1CCCC(C2CC2)C1 + [H]	107.2
C-H	CC(=O)NC1CCCC(C2[CH]C2)C1 + [H]	108.9